Electron affinities of radicals (computed, gas phase, 298.15 K, from a machine-learned potential, ±0.02 eV)

radical,anion,electron affinity (eV)
[O]C(=O)c1ccccc1NCc1nccnn1,O=C([O-])c1ccccc1NCc1nccnn1,3.836
[C]#CC=NOC(=O)CC#C,[C-]#CC=NOC(=O)CC#C,4.063
C#C[CH]C(=O)ON=CC#C,C#CC=NOC(=O)[CH-]C#C,2.371
[C]#CCC(=O)ON=CC#C,[C-]#CCC(=O)ON=CC#C,3.410